# Computed effects of one substituent (isolated molecules, 298.15 K, ±0.02 eV)

## Bond dissociation enthalpy

substituent,molecule,product,bond dissociation enthalpy (eV)
ethyl,CCc1cc(-c2ccccc2)[nH]n1,CCc1[c]c(-c2ccccc2)[nH]n1 + [H],5.202
hydroxymethyl,OCc1cc(-c2ccccc2)[nH]n1,OCc1[c]c(-c2ccccc2)[nH]n1 + [H],5.227
ethynyl,C#Cc1cc(-c2ccccc2)[nH]n1,C#Cc1[c]c(-c2ccccc2)[nH]n1 + [H],5.257
hydroxy,Oc1cc(-c2ccccc2)[nH]n1,Oc1[c]c(-c2ccccc2)[nH]n1 + [H],5.275
acetyl,CC(=O)c1cc(-c2ccccc2)[nH]n1,CC(=O)c1[c]c(-c2ccccc2)[nH]n1 + [H],5.284
cyano,N#Cc1cc(-c2ccccc2)[nH]n1,N#Cc1[c]c(-c2ccccc2)[nH]n1 + [H],5.285
methylsulfonyl,CS(=O)(=O)c1cc(-c2ccccc2)[nH]n1,CS(=O)(=O)c1[c]c(-c2ccccc2)[nH]n1 + [H],5.319
nitro,O=[N+]([O-])c1cc(-c2ccccc2)[nH]n1,O=[N+]([O-])c1[c]c(-c2ccccc2)[nH]n1 + [H],5.326

## Deprotonation enthalpy

substituent,molecule,product,deprotonation enthalpy (eV)
4-nitrophenyl,CC(=O)C(O)c1ccc([N+](=O)[O-])cc1,CC(=O)C([O-])c1ccc([N+](=O)[O-])cc1,15.135
4-cyanophenyl,CC(=O)C(O)c1ccc(C#N)cc1,CC(=O)C([O-])c1ccc(C#N)cc1,15.168
formyl,CC(=O)C(O)C=O,CC(=O)C([O-])C=O,15.449
2-furyl,CC(=O)C(O)c1ccco1,CC(=O)C([O-])c1ccco1,15.630
4-methylphenyl,CC(=O)C(O)c1ccc(C)cc1,CC(=O)C([O-])c1ccc(C)cc1,15.633
4-methoxyphenyl,COc1ccc(C(O)C(C)=O)cc1,COc1ccc(C([O-])C(C)=O)cc1,15.639
vinyl,C=CC(O)C(C)=O,C=CC([O-])C(C)=O,15.731
methoxymethyl,COCC(O)C(C)=O,COCC([O-])C(C)=O,15.757

substituent,molecule,product,deprotonation enthalpy (eV)
nitro,O=[N+]([O-])CSCCO,O=[N+]([O-])[CH-]SCCO,14.593
formyl,O=CCSCCO,O=C[CH-]SCCO,14.800
acetyl,CC(=O)CSCCO,CC(=O)[CH-]SCCO,14.963
carboxy,O=C(O)CSCCO,O=C(O)[CH-]SCCO,14.994
methylsulfonyl,CS(=O)(=O)CSCCO,CS(=O)(=O)[CH-]SCCO,15.103
methoxycarbonyl,COC(=O)CSCCO,COC(=O)[CH-]SCCO,15.143
cyano,N#CCSCCO,N#C[CH-]SCCO,15.224
carbamoyl,NC(=O)CSCCO,NC(=O)[CH-]SCCO,15.325